Geometry and vibrations (calculated, isolated molecules, Å, at the energy minimum)

CC(C)[C@H]1CCN[C@H](C=O)[C@@H]1NS(=O)(=O)[C@H]1CC[C@@H]2COC[C@H]2C1, C17H30N2O4S:

Vibrational wavenumbers, cm⁻¹: 18, 29, 41, 48, 65, 78, 94, 99, 118, 127, 140, 160, 169, 183, 213, 215, 231, 246, 265, 274, 281, 299, 328, 336, 343, 383, 392, 400, 415, 438, 448, 478, 480, 506, 517, 522, 562, 583, 596, 618, 656, 673, 694, 784, 792, 822, 846, 856, 865, 872, 878, 904, 922, 926, 933, 942, 977, 979, 981, 987, 990, 994, 1005, 1023, 1068, 1077, 1083, 1090, 1096, 1105, 1114, 1121, 1133, 1134, 1161, 1169, 1171, 1177, 1184, 1194, 1199, 1204, 1220, 1222, 1261, 1265, 1270, 1292, 1296, 1305, 1308, 1319, 1325, 1329, 1334, 1348, 1349, 1361, 1363, 1365, 1374, 1375, 1377, 1382, 1389, 1393, 1402, 1405, 1409, 1420, 1426, 1427, 1463, 1486, 1494, 1495, 1497, 1498, 1502, 1508, 1510, 1516, 1527, 1527, 1535, 1776, 2948, 2995, 3000, 3001, 3009, 3014, 3016, 3020, 3027, 3029, 3034, 3038, 3039, 3043, 3047, 3059, 3081, 3092, 3092, 3093, 3100, 3102, 3104, 3107, 3111, 3111, 3123, 3132, 3483, 3562
Zero-point energy: 297.0 kcal/mol
Entropy at 298.15 K (vibrations below 60 cm^-1 counted as 60): 677.4 J/(mol K)
Rotational constants (GHz): 0.442, 0.125, 0.115

54
CC(C)[C@H]1CCN[C@H](C=O)[C@@H]1NS(=O)(=O)[C@H]1CC[C@@H]2COC[C@H]2C1 C17H30N2O4S
C 2.15 0.14 1.16
C -3.90 1.56 -0.93
H 2.80 1.72 -1.49
O 0.35 1.71 1.38
H 3.00 0.80 0.95
H 5.11 -1.90 -2.06
C 2.68 -1.14 -0.94
C 3.67 -1.71 1.34
H -3.35 2.50 -0.85
H 3.97 -2.53 2.00
H 4.55 -1.07 1.23
O -0.33 -0.70 -2.29
C -2.44 -0.21 0.99
H 1.88 -1.52 2.29
H -3.02 -1.13 0.92
H 2.46 -3.00 0.15
H -6.35 2.16 0.93
C -3.32 0.94 1.43
C 4.65 -1.02 -2.50
H -1.62 -0.38 1.69
H -4.70 1.71 -1.65
C -1.87 0.15 -0.38
O -5.18 1.76 2.58
H 1.26 0.49 -0.76
H -3.53 1.10 3.61
H 1.23 0.93 3.02
C 1.16 0.99 1.92
C -4.45 1.18 0.43
C 3.80 -0.24 -1.50
H -2.50 0.72 -2.36
N 0.41 -1.18 0.08
S -0.82 -1.14 -1.01
H -2.71 1.85 1.47
H -1.21 1.01 -0.29
H -4.91 3.19 1.09
H 0.58 -2.15 0.32
C 1.60 -0.36 -0.17
H 4.04 1.53 -2.72
O -1.48 -2.40 -0.89
C 3.23 -2.25 -0.02
C -4.10 0.83 2.72
N 2.65 -0.92 2.03
H -4.51 -0.18 2.85
H -3.55 -0.46 -1.59
H 4.04 -1.34 -3.35
H 2.18 -1.60 -1.79
C -2.97 0.45 -1.42
H 2.47 0.73 -2.91
H -5.01 0.24 0.34
C -5.30 2.17 1.21
H 4.45 0.09 -0.69
H 4.05 -2.77 -0.50
C 3.24 1.01 -2.19
H 5.45 -0.39 -2.89

CN(C/C=N/O)[C@]1(OC[C@@H](CN)S(N)(=O)=O)CON(P(C)C)C1, C11H26N5O5PS:

Vibrational wavenumbers, cm⁻¹: 22, 26, 32, 38, 44, 55, 62, 73, 106, 110, 123, 146, 157, 164, 185, 196, 206, 209, 224, 233, 236, 245, 250, 270, 283, 294, 306, 311, 335, 363, 378, 385, 400, 407, 413, 424, 435, 464, 479, 493, 515, 540, 564, 571, 589, 618, 668, 687, 725, 734, 740, 824, 834, 854, 866, 868, 876, 884, 893, 920, 924, 940, 953, 967, 972, 982, 1021, 1060, 1063, 1070, 1082, 1098, 1108, 1111, 1140, 1150, 1160, 1168, 1170, 1182, 1192, 1224, 1232, 1259, 1273, 1287, 1293, 1296, 1307, 1322, 1325, 1332, 1358, 1371, 1381, 1396, 1406, 1414, 1431, 1437, 1459, 1463, 1469, 1473, 1484, 1484, 1492, 1497, 1504, 1514, 1521, 1531, 1586, 1674, 1699, 3014, 3028, 3028, 3033, 3034, 3038, 3038, 3063, 3063, 3079, 3086, 3091, 3104, 3116, 3117, 3124, 3125, 3129, 3133, 3139, 3155, 3498, 3548, 3589, 3674, 3840
Zero-point energy: 254.4 kcal/mol
Entropy at 298.15 K (vibrations below 60 cm^-1 counted as 60): 736.8 J/(mol K)
Rotational constants (GHz): 0.252, 0.161, 0.114

49
CN(C/C=N/O)[C@]1(OC[C@@H](CN)S(N)(=O)=O)CON(P(C)C)C1 C11H26N5O5PS
N 0.87 3.79 1.52
H 0.77 -4.22 -2.15
C 3.18 -2.61 -2.34
C 0.76 -3.74 -3.13
C 1.20 0.04 0.08
H 1.34 -1.72 1.39
P 1.57 -2.11 -3.08
H 2.90 2.91 0.31
N -4.08 -1.57 0.51
N 2.22 0.97 0.47
H -1.92 1.77 -0.40
N 0.70 -1.42 -1.76
H -3.48 1.01 -0.51
H 1.66 1.27 2.51
H 3.35 1.59 2.10
O 0.81 -2.18 -0.51
O -3.09 -1.52 2.74
H -1.95 0.89 2.11
H -3.41 -2.27 0.23
H -0.16 2.90 -0.02
H 0.18 0.63 -1.75
H -1.33 -0.70 -0.40
N -3.39 2.66 0.74
C -2.78 1.47 0.19
H 2.66 -1.53 0.19
H 1.92 0.32 -1.93
C 2.50 0.94 1.90
H -0.27 -3.62 -3.47
H -2.71 3.19 1.27
C 1.01 -0.01 -1.44
C 0.79 3.05 0.48
S -3.62 -0.63 1.76
H 3.73 -3.18 -3.09
H 1.29 -4.36 -3.85
H 2.78 -0.07 2.20
C -2.29 0.41 1.19
C 2.03 2.34 -0.01
H 3.04 -3.23 -1.46
O -0.01 0.41 0.75
H -0.22 4.86 2.59
H -1.01 -1.34 1.22
H -4.15 2.40 1.37
H -4.53 -1.09 -0.25
O -4.73 0.22 2.04
H 2.02 2.34 -1.10
O -0.40 4.30 1.84
C -1.15 -0.42 0.64
H 3.77 -1.73 -2.09
C 1.59 -1.40 0.38

CN(C/C=N\O)[C@]1(OC[C@@H](CN)S(N)(=O)=O)CON(P(C)C)C1, C11H26N5O5PS:

Vibrational wavenumbers, cm⁻¹: 14, 19, 23, 37, 42, 50, 56, 76, 86, 101, 123, 150, 159, 167, 183, 185, 205, 211, 215, 222, 232, 246, 261, 268, 270, 292, 316, 328, 364, 364, 392, 395, 411, 416, 422, 442, 448, 487, 509, 515, 550, 570, 619, 636, 642, 671, 693, 701, 732, 734, 740, 806, 832, 837, 846, 865, 871, 891, 897, 907, 912, 922, 945, 958, 968, 988, 1004, 1014, 1035, 1073, 1078, 1089, 1098, 1121, 1130, 1147, 1151, 1166, 1173, 1179, 1198, 1212, 1244, 1255, 1267, 1283, 1287, 1300, 1310, 1320, 1323, 1326, 1349, 1362, 1383, 1389, 1397, 1403, 1411, 1431, 1457, 1465, 1467, 1468, 1480, 1485, 1486, 1495, 1504, 1507, 1524, 1534, 1593, 1675, 1714, 2981, 2988, 3028, 3031, 3032, 3055, 3061, 3067, 3068, 3089, 3093, 3106, 3110, 3119, 3126, 3130, 3137, 3143, 3149, 3162, 3181, 3498, 3536, 3596, 3650, 3846
Zero-point energy: 254.7 kcal/mol
Entropy at 298.15 K (vibrations below 60 cm^-1 counted as 60): 735.5 J/(mol K)
Rotational constants (GHz): 0.215, 0.174, 0.113

49
CN(C/C=N\O)[C@]1(OC[C@@H](CN)S(N)(=O)=O)CON(P(C)C)C1 C11H26N5O5PS
S -3.16 -2.67 0.18
H 1.76 -0.08 5.90
H -1.87 0.36 -2.04
H 0.64 -0.61 -2.06
C -0.85 -1.34 0.01
H -0.79 -1.69 -1.03
H 2.17 0.42 2.62
H -0.79 3.27 -0.58
O 2.35 0.54 -2.01
C 3.25 -1.08 0.84
H 3.59 -1.76 1.61
H 0.49 -0.04 2.35
H -2.59 0.95 0.07
H 1.86 3.84 -3.35
C 1.61 1.40 -0.06
H 0.86 2.03 0.42
H 1.87 2.33 -4.28
H -5.37 -2.47 0.23
H 1.64 -2.55 2.97
N 1.72 -1.39 4.59
O -2.48 -3.67 0.95
C 1.51 -0.41 2.33
C 1.55 -0.51 -1.48
C -2.30 -1.13 0.40
H -0.83 4.20 -2.07
C 1.64 -1.52 3.32
H -3.01 -0.81 -2.22
H 2.13 -1.43 -1.55
N -2.81 0.09 -1.79
H -0.38 -2.09 0.65
H 0.65 4.19 -1.09
H 0.51 3.45 -4.45
N -4.61 -2.38 0.89
C 1.19 -0.08 -0.05
H -4.05 0.01 -0.12
C -2.98 0.03 -0.36
P 0.37 2.15 -2.41
H 3.81 -0.15 0.94
H 3.50 -1.52 -0.12
C 1.24 3.04 -3.75
N 1.81 -0.91 0.98
H 2.56 1.53 0.46
C -0.20 3.59 -1.43
N 1.81 1.76 -1.46
H -2.36 -0.94 1.48
H -4.74 -2.97 1.70
O 1.68 -0.04 4.95
O -3.40 -2.85 -1.22
O -0.21 -0.08 0.15

c1ncc2c3c(ncc2n1)CCCC3, C11H11N3:

Vibrational wavenumbers, cm⁻¹: 79, 99, 150, 208, 226, 298, 308, 402, 426, 442, 444, 498, 531, 547, 548, 625, 687, 717, 742, 804, 844, 874, 888, 910, 914, 940, 961, 991, 1001, 1005, 1087, 1104, 1111, 1129, 1161, 1180, 1214, 1236, 1277, 1284, 1304, 1341, 1365, 1375, 1384, 1384, 1394, 1405, 1449, 1462, 1481, 1486, 1494, 1500, 1507, 1602, 1620, 1650, 3016, 3025, 3030, 3035, 3068, 3090, 3091, 3095, 3171, 3176, 3196
Zero-point energy: 128.8 kcal/mol
Entropy at 298.15 K (vibrations below 60 cm^-1 counted as 60): 413.8 J/(mol K)
Rotational constants (GHz): 1.570, 0.537, 0.407

25
c1ncc2c3c(ncc2n1)CCCC3 C11H11N3
H 2.01 -2.48 0.44
H 0.93 1.03 -1.80
H -1.11 2.52 -0.92
H 0.53 -3.01 -0.33
H 2.55 -1.01 -1.44
C -0.02 0.05 -0.16
H -0.25 -1.71 -2.43
C -0.36 -0.39 2.55
C 0.17 0.25 -1.64
N -1.50 1.71 2.80
H -2.43 3.53 2.83
H 2.10 -2.57 -2.13
C 1.20 -2.15 -0.22
C -0.87 0.82 2.00
C -1.21 2.26 0.13
N -1.81 3.13 0.90
N 0.27 -1.28 1.84
C -1.93 2.80 2.22
C 1.72 -1.71 -1.58
H 0.91 -0.79 -3.37
C 0.45 -1.07 0.50
C -0.69 1.04 0.62
H -0.75 0.63 -2.08
C 0.60 -1.03 -2.35
H -0.50 -0.57 3.61

CS(=O)(=O)[C@H]1C(=O)OC[C@H]1c1ccncc1, C10H11NO4S:

Vibrational wavenumbers, cm⁻¹: 34, 62, 68, 80, 148, 157, 180, 188, 239, 244, 266, 299, 336, 362, 384, 454, 491, 510, 541, 596, 643, 662, 679, 701, 755, 777, 795, 833, 872, 883, 906, 974, 979, 980, 989, 1004, 1012, 1048, 1071, 1096, 1106, 1125, 1169, 1206, 1213, 1219, 1236, 1249, 1270, 1283, 1342, 1347, 1360, 1378, 1384, 1421, 1452, 1454, 1460, 1523, 1535, 1611, 1648, 1836, 3045, 3066, 3100, 3118, 3163, 3169, 3171, 3179, 3188, 3193, 3216
Zero-point energy: 129.7 kcal/mol
Entropy at 298.15 K (vibrations below 60 cm^-1 counted as 60): 496.9 J/(mol K)
Rotational constants (GHz): 0.910, 0.379, 0.320

27
CS(=O)(=O)[C@H]1C(=O)OC[C@H]1c1ccncc1 C10H11NO4S
O -0.07 1.63 -1.47
C -0.48 0.33 1.31
H -2.73 2.36 2.81
H 1.08 -0.90 -3.61
O 0.84 -2.79 -0.25
H 0.62 -2.45 1.76
N -0.71 2.71 2.80
O 1.95 0.21 -1.17
C 0.24 -2.28 -1.34
C -0.38 -0.93 -1.00
S 0.62 0.40 -1.68
C 0.47 2.25 2.38
C 0.64 0.07 -3.42
H -2.63 0.26 1.52
H -1.36 -0.84 -1.47
H 1.63 0.79 1.32
H -0.38 0.13 -3.79
O 0.22 -2.84 -2.40
C -0.42 -0.96 0.53
C 0.77 -1.87 0.85
C -1.72 0.80 1.74
C -1.78 1.98 2.47
H 1.24 0.87 -3.84
C 0.64 1.08 1.64
H -1.33 -1.52 0.77
H 1.34 2.84 2.64
H 1.70 -1.32 0.90

CS(=O)(=O)[C@H]1C(=O)OC[C@@H]1c1ccncc1, C10H11NO4S:

Vibrational wavenumbers, cm⁻¹: 32, 44, 52, 77, 139, 151, 174, 188, 227, 248, 268, 286, 348, 366, 381, 480, 494, 503, 575, 586, 632, 674, 691, 759, 766, 773, 810, 826, 876, 890, 904, 970, 984, 985, 988, 1008, 1009, 1030, 1060, 1095, 1100, 1116, 1175, 1202, 1210, 1225, 1235, 1246, 1249, 1280, 1309, 1351, 1360, 1376, 1394, 1414, 1450, 1456, 1463, 1524, 1533, 1611, 1646, 1835, 3064, 3089, 3096, 3119, 3157, 3170, 3174, 3175, 3184, 3190, 3193
Zero-point energy: 129.7 kcal/mol
Entropy at 298.15 K (vibrations below 60 cm^-1 counted as 60): 499.9 J/(mol K)
Rotational constants (GHz): 0.903, 0.335, 0.289

27
CS(=O)(=O)[C@H]1C(=O)OC[C@@H]1c1ccncc1 C10H11NO4S
C 1.96 -0.17 -0.45
H 2.94 0.29 3.60
H -0.84 -1.28 0.85
H -0.18 0.03 -2.63
C -0.32 -0.81 0.02
C -3.36 1.22 -0.95
H 3.41 0.51 1.88
O 2.97 0.47 -0.55
C -2.47 0.45 -0.20
H -0.08 -2.18 -1.69
S 1.28 -0.44 2.19
N -3.14 1.55 -2.22
H -1.85 1.40 -3.81
O 1.76 -1.79 2.08
O 1.68 -1.24 -1.21
O 0.17 -0.15 3.03
C 2.62 0.62 2.62
H -4.28 1.58 -0.51
C -1.07 0.34 -2.11
C -2.01 1.12 -2.78
H -2.70 0.22 0.84
C 0.82 0.08 0.53
C 0.45 -1.86 -0.79
H 2.26 1.64 2.66
C -1.30 -0.01 -0.79
H 0.71 -2.72 -0.18
H 0.57 1.14 0.58